# Geometry (calculated, gas phase, Å, at the energy minimum)

## FC(F)(F)C/C=C/Br, C4H4BrF3

12
FC(F)(F)C/C=C/Br C4H4BrF3
F 0.0812 -0.6838 2.2169
C 0.3140 -1.2328 1.0180
F 0.0408 -2.5382 1.1182
F 1.6218 -1.1165 0.7746
C -0.5210 -0.5867 -0.0593
C -0.2785 0.8877 -0.1514
C 0.1840 1.4522 -1.2600
Br 0.4788 3.3015 -1.4081
H -1.5622 -0.7943 0.1884
H -0.2860 -1.0864 -0.9971
H -0.4956 1.4916 0.7194
H 0.4227 0.9057 -2.1597

Rotational constants (GHz): 4.558, 0.419, 0.417

## C/C(=C/CC(=O)O)Cc1ccccc1, C12H14O2

28
C/C(=C/CC(=O)O)Cc1ccccc1 C12H14O2
C 0.7505 -0.5607 2.3243
C 1.1272 0.1418 1.0528
C 1.3555 1.4604 1.0481
C 1.7246 2.3099 -0.1378
C 0.5589 3.1829 -0.5214
O -0.2115 2.9680 -1.4209
O 0.4399 4.2490 0.2960
C 1.2061 -0.7491 -0.1610
C -0.1513 -1.2866 -0.5546
C -1.1040 -0.4335 -1.1145
C -2.3606 -0.9142 -1.4620
C -2.6843 -2.2519 -1.2523
C -1.7414 -3.1068 -0.6956
C -0.4821 -2.6238 -0.3499
H 0.6975 0.1314 3.1619
H 1.4807 -1.3372 2.5610
H -0.2168 -1.0541 2.2168
H 1.2471 1.9998 1.9824
H 2.5672 2.9522 0.1185
H 1.9829 1.7137 -1.0064
H -0.3524 4.7220 0.0114
H 1.8649 -1.5905 0.0677
H 1.6418 -0.2219 -1.0077
H -0.8608 0.6085 -1.2822
H -3.0870 -0.2437 -1.8996
H -3.6619 -2.6234 -1.5248
H -1.9814 -4.1481 -0.5317
H 0.2510 -3.2939 0.0815

Rotational constants (GHz): 1.135, 0.413, 0.333

## C#CCCC(=O)COc1ccccc1, C12H12O2

26
C#CCCC(=O)COc1ccccc1 C12H12O2
C 3.5732 1.7898 2.3653
C 3.3146 1.0924 1.4171
C 2.9694 0.2355 0.2855
C 1.6657 -0.5140 0.5329
C 1.2958 -1.4003 -0.6272
O 1.9781 -1.5065 -1.6215
C 0.0322 -2.2416 -0.4920
O -0.9394 -1.6881 0.3674
C -1.6051 -0.5820 -0.0854
C -1.3715 0.0239 -1.3162
C -2.1051 1.1589 -1.6651
C -3.0554 1.6855 -0.8051
C -3.2785 1.0682 0.4250
C -2.5593 -0.0587 0.7870
H 3.8067 2.4102 3.1941
H 3.7752 -0.4737 0.0992
H 2.8773 0.8376 -0.6180
H 1.7310 -1.1353 1.4298
H 0.8460 0.1821 0.7198
H -0.3644 -2.4451 -1.4874
H 0.3206 -3.1887 -0.0353
H -0.6375 -0.3618 -2.0077
H -1.9193 1.6271 -2.6212
H -3.6155 2.5658 -1.0834
H -4.0165 1.4678 1.1059
H -2.7181 -0.5489 1.7365

Rotational constants (GHz): 0.949, 0.413, 0.348

## F[C@@H]1C[C@H]1Oc1ccccc1, C9H9FO

20
F[C@@H]1C[C@H]1Oc1ccccc1 C9H9FO
F -2.5143 -2.0235 1.1482
C -2.1605 -1.3635 0.0053
C -2.0119 -2.1636 -1.2470
C -0.8035 -1.6206 -0.5430
O -0.1347 -0.5823 -1.1859
C 0.5323 0.3009 -0.3764
C 1.2645 1.2865 -1.0357
C 1.9664 2.2275 -0.2999
C 1.9451 2.1950 1.0933
C 1.2142 1.2090 1.7385
C 0.5016 0.2542 1.0130
H -2.5637 -0.3632 -0.0415
H -2.3061 -1.6911 -2.1712
H -2.1723 -3.2280 -1.1759
H -0.1769 -2.3220 -0.0052
H 1.2714 1.2950 -2.1159
H 2.5339 2.9893 -0.8154
H 2.4940 2.9293 1.6644
H 1.1890 1.1724 2.8185
H -0.0685 -0.5014 1.5319

Rotational constants (GHz): 2.709, 0.642, 0.537

## NC(=O)CNCC(=O)O, C4H8N2O3

17
NC(=O)CNCC(=O)O C4H8N2O3
N 0.2766 -1.8600 -1.6588
C 1.0702 -1.6490 -0.5828
O 1.6251 -2.5353 0.0369
C 1.2455 -0.1875 -0.1963
N 0.2138 0.6777 -0.7570
C -0.9993 0.6722 0.0298
C -0.8689 1.3924 1.3565
O 0.0419 2.1159 1.6599
O -1.9239 1.1546 2.1550
H -0.0713 -1.0663 -2.1658
H 0.2092 -2.7888 -2.0305
H 1.3161 -0.1475 0.8935
H 2.2136 0.1206 -0.5904
H 0.5671 1.6235 -0.8057
H -1.3205 -0.3530 0.2131
H -1.8088 1.1594 -0.5167
H -1.7863 1.6711 2.9592

Rotational constants (GHz): 3.245, 0.813, 0.804